Reaction energies, calculated (gas phase, 298.15 K, ±0.4 to 1 kcal/mol):

reaction: type | reaction enthalpy (kcal/mol) | Gibbs energy of reaction (kcal/mol)
NCC(=O)C(=O)c1cccs1 + CO (methanol) → COC(O)(C(=O)CN)c1cccs1: addition of methanol to the carbonyl group | -10.2 | 2.9
CC#CCO[SiH3] + [H][H] (hydrogen) → CC=CCO[SiH3]: hydrogenation of the C#C bond to C=C | -40.3 | -30.6
CN(C)C1CC(N)C(=O)O1 + ClCl (chlorine) → CN(C)C1OC(=O)C(N)C1Cl + Cl (hydrogen chloride): chlorination of a saturated carbon | -28.8 | -28.2
Cc1nc2cccc(N)c2cc1S(C)(=O)=O + ClCl (chlorine) → CS(=O)(=O)c1cc2c(N)cccc2nc1CCl + Cl (hydrogen chloride): chlorination of a saturated carbon | -26.6 | -25.6
Clc1ccc(C2CCC(c3ccco3)C2)cc1 + ClCl (chlorine) → Clc1ccc(C2CCC(c3ccco3)C2Cl)cc1 + Cl (hydrogen chloride): chlorination of a saturated carbon | -31.3 | -31.0
CC#CCSSCCCl + ClCl (chlorine) → CC#CCSSCC(Cl)Cl + Cl (hydrogen chloride): chlorination of a saturated carbon | -26.7 | -25.7
C#Cc1nnsc1C(S)C(=O)c1ccccc1N(C)C + C (methane) → C#Cc1nnsc1C(C)S + CN(C)c1ccccc1C=O: exchange of groups with methane | 8.1 | 4.7
O=COCCBr + ClCl (chlorine) → O=COC(Cl)CBr + Cl (hydrogen chloride): chlorination of a saturated carbon | -29.1 | -28.4
CS(=O)(=O)c1csc(Br)n1 + ClCl (chlorine) → O=S(=O)(CCl)c1csc(Br)n1 + Cl (hydrogen chloride): chlorination of a saturated carbon | -25.2 | -24.4
CC(=O)CCC(CC=O)c1ccc(F)cc1 + ClCl (chlorine) → CC(=O)CCC(CC=O)c1ccc(F)c(Cl)c1 + Cl (hydrogen chloride): chlorination of the aromatic ring | -26.3 | -26.0
CC(C)C(O)C(=O)CP(C)C + ClCl (chlorine) → CC(CCl)C(O)C(=O)CP(C)C + Cl (hydrogen chloride): chlorination of a saturated carbon | -28.2 | -27.8
O=CCC=CC(=O)CF + OO (hydrogen peroxide) → O=C(O)CC=CC(=O)CF + O (water): oxidation of the C(=O)-H group with hydrogen peroxide | -88.5 | -87.1